**Computed enthalpies of isomers (gas phase, 298.15 K)**

C10H11NOSSi (±3 kJ/mol)

isomer: enthalpy above the lowest of these (kJ/mol)
c1csc([SiH2]OCc2ccncc2)c1: 0
N#Cc1ccc(CC(=O)SC[SiH3])cc1: 83

C10H11ClO3 (±1 kJ/mol)

O=C[C@@H](O)[C@@H](O)Cc1ccc(Cl)cc1: 3
O=C[C@@H](O)[C@H](O)Cc1ccc(Cl)cc1: 0

C7H11FO (±0.8 kJ/mol)

C[C@@H]1C[C@H](F)CCC1=O: 4
C[C@@H]1C[C@@H](F)CCC1=O: 0

C12H17ClO2 (±1 kJ/mol)

CC(C)[C@@H](O)[C@H](O)Cc1ccc(Cl)cc1: 4
CC(C)[C@@H](O)[C@@H](O)Cc1ccc(Cl)cc1: 0

C15H16 (±1 kJ/mol)

C=CC/C=C/C=C\C=C\c1ccccc1: 6
C=CC/C=C/C=C\C=C/c1ccccc1: 16
C=CC/C=C/C=C/C=C/c1ccccc1: 0
C=CC/C=C/C=C/C=C\c1ccccc1: 9

C5H9NO2 (±0.8 kJ/mol)

C/N=C(\C)C(=O)OC: 0
C/N=C(/C)C(=O)OC: 2